Enthalpies of homolysis (calculated, gas phase, 298.15 K, machine-learned potential, ±2 kJ/mol):

c1ncc(Nc2cncc3nncnc23)cn1

bond,radicals formed,enthalpy of homolysis (kJ/mol)
C-H,[c]1nnc2cncc(Nc3cncnc3)c2n1 + [H] (hydrogen atom),464.4
C-H,[c]1ncc(Nc2cncc3nncnc23)cn1 + [H] (hydrogen atom),460.7
C-H,[c]1ncc(Nc2cncnc2)c2ncnnc12 + [H] (hydrogen atom),455.5
C-H,[c]1ncc2nncnc2c1Nc1cncnc1 + [H] (hydrogen atom),445.8
C-H,[c]1ncncc1Nc1cncc2nncnc12 + [H] (hydrogen atom),435.2
C-N,[NH]c1cncnc1 + [c]1cncc2nncnc12,389.9
N-H,c1ncc([N]c2cncc3nncnc23)cn1 + [H] (hydrogen atom),373.6
C-N,[c]1cncnc1 + [NH]c1cncc2nncnc12,368.7

c1ncc(SCOCC2CCCC3CCOCC32)[nH]1

bond,radicals formed,enthalpy of homolysis (kJ/mol)
C-H,[c]1nc[nH]c1SCOCC1CCCC2CCOCC21 + [H] (hydrogen atom),491.0
C-H,[c]1ncc(SCOCC2CCCC3CCOCC32)[nH]1 + [H] (hydrogen atom),485.3
C-S,[c]1cnc[nH]1 + [S]COCC1CCCC2CCOCC21,422.9
C-H,[CH]1COCC2C1CCCC2COCSc1cnc[nH]1 + [H] (hydrogen atom),420.5
C-H,[CH]1CCC(COCSc2cnc[nH]2)C2COCCC12 + [H] (hydrogen atom),416.9
C-H,[CH]1CCC2CCOCC2C1COCSc1cnc[nH]1 + [H] (hydrogen atom),416.5
C-H,c1ncc(SCOC[C]2CCCC3CCOCC23)[nH]1 + [H] (hydrogen atom),416.1
C-H,[CH]1CC2CCOCC2C(COCSc2cnc[nH]2)C1 + [H] (hydrogen atom),414.6
C-H,c1ncc(SCOCC2CCCC3CCOC[C]32)[nH]1 + [H] (hydrogen atom),413.4
C-H,c1ncc(SCOCC2CCC[C]3CCOCC32)[nH]1 + [H] (hydrogen atom),410.3
C-H,[CH]1OCCC2CCCC(COCSc3cnc[nH]3)C12 + [H] (hydrogen atom),408.0
C-H,[CH]1CC2CCCC(COCSc3cnc[nH]3)C2CO1 + [H] (hydrogen atom),405.2
N-H,C1=NC=C(SCOCC2CCCC3CCOCC32)[N]1 + [H] (hydrogen atom),404.7
C-H,[CH](OCC1CCCC2CCOCC21)Sc1cnc[nH]1 + [H] (hydrogen atom),400.8
C-H,[CH](OCSc1cnc[nH]1)C1CCCC2CCOCC12 + [H] (hydrogen atom),399.4
C-C,[CH2]OCSc1cnc[nH]1 + [CH]1CCCC2CCOCC12,384.8
C-O,[O]CSc1cnc[nH]1 + [CH2]C1CCCC2CCOCC12,376.3
C-O,[CH2]Sc1cnc[nH]1 + [O]CC1CCCC2CCOCC12,364.2
C-S,[S]c1cnc[nH]1 + [CH2]OCC1CCCC2CCOCC21,268.9

c1ncc2[nH]cnc2n1

bond,radicals formed,enthalpy of homolysis (kJ/mol)
C-H,[c]1nc2ncncc2[nH]1 + [H] (hydrogen atom),484.8
C-H,[c]1ncc2[nH]cnc2n1 + [H] (hydrogen atom),457.6
C-H,[c]1ncnc2nc[nH]c12 + [H] (hydrogen atom),440.9
N-H,C1=Nc2ncncc2[N]1 + [H] (hydrogen atom),431.0

c1ncc2c(n1)C(SCn1cnnc1)CN2

bond,radicals formed,enthalpy of homolysis (kJ/mol)
C-H,[c]1nncn1CSC1CNc2cncnc21 + [H] (hydrogen atom),496.2
C-H,[c]1ncc2c(n1)C(SCn1cnnc1)CN2 + [H] (hydrogen atom),460.8
C-H,[c]1ncnc2c1NCC2SCn1cnnc1 + [H] (hydrogen atom),446.9
C-H,[CH](SC1CNc2cncnc21)n1cnnc1 + [H] (hydrogen atom),392.6
C-H,[CH]1Nc2cncnc2C1SCn1cnnc1 + [H] (hydrogen atom),368.7
N-H,c1ncc2c(n1)C(SCn1cnnc1)C[N]2 + [H] (hydrogen atom),362.2
C-N,[CH2]SC1CNc2cncnc21 + C1=NN=C[N]1,348.7
C-H,c1ncc2c(n1)[C](SCn1cnnc1)CN2 + [H] (hydrogen atom),338.7
C-S,[S]C1CNc2cncnc21 + [CH2]n1cnnc1,304.7
C-S,[CH]1CNc2cncnc21 + [S]Cn1cnnc1,266.7

c1ncc2c(n1)CC1CCCC1C2

bond,radicals formed,enthalpy of homolysis (kJ/mol)
C-H,[c]1ncc2c(n1)CC1CCCC1C2 + [H] (hydrogen atom),454.6
C-H,[c]1ncnc2c1CC1CCCC1C2 + [H] (hydrogen atom),446.0
C-H,[CH]1CCC2Cc3ncncc3CC12 + [H] (hydrogen atom),412.2
C-H,[CH]1CCC2Cc3cncnc3CC12 + [H] (hydrogen atom),408.4
C-H,[CH]1CC2Cc3cncnc3CC2C1 + [H] (hydrogen atom),404.8
C-H,c1ncc2c(n1)CC1CCC[C]1C2 + [H] (hydrogen atom),398.1
C-H,c1ncc2c(n1)C[C]1CCCC1C2 + [H] (hydrogen atom),396.7
C-H,[CH]1c2ncncc2CC2CCCC12 + [H] (hydrogen atom),367.1
C-H,[CH]1c2cncnc2CC2CCCC12 + [H] (hydrogen atom),363.7

c1ncc2c(n1)CCS2

bond,radicals formed,enthalpy of homolysis (kJ/mol)
C-H,[c]1ncc2c(n1)CCS2 + [H] (hydrogen atom),458.0
C-H,[c]1ncnc2c1SCC2 + [H] (hydrogen atom),448.6
C-H,[CH]1Cc2ncncc2S1 + [H] (hydrogen atom),382.1
C-H,[CH]1CSc2cncnc21 + [H] (hydrogen atom),359.3

c1ncc2c(n1)NCC2

bond,radicals formed,enthalpy of homolysis (kJ/mol)
C-H,[c]1ncc2c(n1)NCC2 + [H] (hydrogen atom),453.6
C-H,[c]1ncnc2c1CCN2 + [H] (hydrogen atom),448.0
N-H,c1ncc2c(n1)[N]CC2 + [H] (hydrogen atom),394.0
C-H,[CH]1Cc2cncnc2N1 + [H] (hydrogen atom),380.7
C-H,[CH]1CNc2ncncc21 + [H] (hydrogen atom),355.1